Enthalpies of isomers (computed, gas phase, 298.15 K)

C15H19N5O3 (±0.014 eV)

isomer	relative enthalpy (eV)
CC(=O)N[C@@H]1CN[C@@H](O)C[C@@H]1NC(=O)c1cccc2nc[nH]c12	0.000
CC(=O)N[C@@H]1CN[C@H](O)C[C@@H]1NC(=O)c1cccc2nc[nH]c12	0.036
CC(=O)N[C@@H]1CN[C@@H](O)C[C@H]1NC(=O)c1cccc2nc[nH]c12	0.114
CC(=O)N[C@@H]1CN[C@H](O)C[C@H]1NC(=O)c1cccc2nc[nH]c12	0.312

C7H10O2 (±0.008 eV)

isomer	relative enthalpy (eV)
O=C[C@@H]1O[C@H]1C1CCC1	0.000
O=C[C@@H]1O[C@@H]1C1CCC1	0.083

C10H8N2O2 (±0.01 eV)

isomer	relative enthalpy (eV)
N#Cc1ccc([C@@H]2N[C@H]2C(=O)O)cc1	0.000
N#Cc1ccc([C@@H]2N[C@@H]2C(=O)O)cc1	0.147

C11H18O3 (±0.01 eV)

isomer	relative enthalpy (eV)
COC(=O)CC(=O)/C=C/CC(C)(C)C	0.000
COC(=O)CC(=O)/C=C\CC(C)(C)C	0.144

C5H8N2OS (±0.018 eV)

isomer	relative enthalpy (eV)
CSCC(=O)NCC#N	0.000
C[S@@](=O)CC(=N)CC#N	1.280

C7H12F3NO (±0.02 eV)

isomer	relative enthalpy (eV)
CCC[C@@H](CC(N)=O)C(F)(F)F	0.000
CCCNC(=O)[C@@H](C)C(F)(F)F	0.258
C/N=C(/COC(F)(F)F)C(C)C	1.522
NC[C@@H](CC1CC1)OC(F)(F)F	1.788
CC(C)(C)C[C@@H](N=O)C(F)(F)F	2.979